Calculated bond strengths of [N-]=[N+]=NCF (gas phase, 298.15 K, ±0.4 kcal/mol)

bond: radicals formed; bond dissociation enthalpy (kcal/mol)
C-F: [CH2]N=[N+]=[N-] + fluorine atom ([F]); 105.9
C-H: [N-]=[N+]=N[CH]F + hydrogen atom ([H]); 94.9
C-N: [N]=[N+]=[N-] + [CH2]F; 75.7